A relaxed molecule: calculated positions (Å); atoms in the order of the SMILES, hydrogens last

C#CC[C@H]1CCC=C[C@H]1C=C

atom x y z
C1 1.748 -2.476 2.407
C2 1.669 -1.373 1.926
C3 1.530 -0.045 1.332
C4 0.110 0.247 0.839
C5 0.029 1.636 0.220
C6 -1.422 2.020 -0.042
C7 -2.182 0.894 -0.680
C8 -1.724 -0.357 -0.744
C9 -0.412 -0.804 -0.161
C10 0.605 -1.144 -1.222
C11 0.565 -0.731 -2.489
H12 1.829 -3.444 2.834
H13 1.809 0.707 2.072
H14 2.234 0.054 0.503
H15 -0.558 0.218 1.706
H16 0.503 2.371 0.875
H17 0.586 1.633 -0.721
H18 -1.909 2.294 0.899
H19 -1.473 2.906 -0.678
H20 -3.154 1.123 -1.099
H21 -2.316 -1.116 -1.243
H22 -0.590 -1.724 0.406
H23 1.427 -1.773 -0.899
H24 1.339 -1.011 -3.190
H25 -0.242 -0.110 -2.854

Angles: C1–C2–C3 178°, C2–C3–C4 113°, C3–C4–C5 111°, C3–C4–C9 113°, C5–C4–C9 110°, C4–C5–C6 111°, C5–C6–C7 111°, C6–C7–C8 123°, C7–C8–C9 124°, C4–C9–C8 110°, C4–C9–C10 112°, C8–C9–C10 112°, C9–C10–C11 125°